Vibrations, computed (gas phase, harmonic)

C[Si](C)(C)CC[C@H](F)Br, C6H14BrFSi:

Vibrational wavenumbers, cm⁻¹: 20, 44, 83, 103, 146, 160, 165, 171, 182, 190, 223, 237, 274, 312, 374, 474, 612, 622, 654, 676, 701, 706, 720, 776, 781, 858, 862, 884, 940, 1051, 1056, 1086, 1162, 1207, 1274, 1290, 1291, 1298, 1330, 1337, 1396, 1457, 1459, 1461, 1462, 1472, 1474, 1478, 1489, 3014, 3026, 3027, 3028, 3034, 3066, 3091, 3108, 3109, 3110, 3111, 3112, 3113, 3121
Zero-point energy: 5.118 eV
Entropy at 298.15 K (vibrations below 60 cm^-1 counted as 60): 489.9 J/(mol K)
Rotational constants (GHz): 1.639, 0.376, 0.342

CO[C@H](NN)C(C)(C)N1CC[C@H](/C=C/C(F)(F)F)C1, C12H22F3N3O:

Vibrational wavenumbers, cm⁻¹: 21, 23, 36, 56, 80, 92, 112, 115, 121, 131, 173, 183, 208, 243, 262, 266, 292, 303, 321, 336, 341, 345, 354, 388, 420, 444, 459, 469, 494, 541, 568, 580, 589, 617, 667, 706, 744, 803, 847, 852, 871, 894, 920, 948, 950, 978, 990, 1003, 1015, 1026, 1030, 1042, 1090, 1111, 1130, 1135, 1160, 1164, 1173, 1175, 1179, 1188, 1211, 1221, 1236, 1238, 1253, 1276, 1295, 1299, 1315, 1321, 1323, 1330, 1334, 1357, 1370, 1378, 1384, 1400, 1412, 1419, 1470, 1490, 1494, 1498, 1502, 1507, 1510, 1516, 1522, 1527, 1533, 1664, 1738, 2956, 2961, 2981, 3008, 3037, 3042, 3061, 3068, 3096, 3099, 3106, 3110, 3117, 3125, 3136, 3144, 3147, 3159, 3192, 3453, 3552, 3573
Zero-point energy: 9.500 eV
Entropy at 298.15 K (vibrations below 60 cm^-1 counted as 60): 615.4 J/(mol K)
Rotational constants (GHz): 0.727, 0.137, 0.131

CO[C@H](NN)C(C)(C)N1CC[C@@H](/C=C\C(F)(F)F)C1, C12H22F3N3O:

Vibrational wavenumbers, cm⁻¹: 12, 20, 38, 64, 73, 82, 98, 112, 116, 153, 166, 184, 219, 240, 260, 269, 279, 289, 306, 316, 335, 342, 361, 385, 404, 410, 490, 499, 514, 532, 576, 592, 613, 621, 632, 741, 749, 798, 843, 844, 856, 905, 923, 929, 946, 979, 989, 995, 1002, 1015, 1034, 1042, 1093, 1103, 1106, 1114, 1128, 1163, 1172, 1182, 1183, 1208, 1212, 1226, 1239, 1244, 1260, 1267, 1283, 1295, 1301, 1313, 1324, 1326, 1338, 1341, 1372, 1390, 1403, 1411, 1422, 1456, 1477, 1489, 1495, 1499, 1501, 1503, 1510, 1517, 1520, 1524, 1536, 1663, 1716, 2933, 2954, 3005, 3037, 3041, 3047, 3062, 3076, 3101, 3105, 3108, 3118, 3124, 3131, 3134, 3143, 3145, 3147, 3214, 3464, 3484, 3588
Zero-point energy: 9.496 eV
Entropy at 298.15 K (vibrations below 60 cm^-1 counted as 60): 616.5 J/(mol K)
Rotational constants (GHz): 0.578, 0.191, 0.169

CS[C@H]1CCC=C1N(C)C, C8H15NS:

Vibrational wavenumbers, cm⁻¹: 47, 88, 96, 136, 173, 182, 216, 236, 238, 289, 306, 357, 414, 491, 562, 612, 673, 716, 750, 787, 855, 886, 939, 964, 977, 993, 1005, 1050, 1078, 1083, 1126, 1160, 1173, 1178, 1237, 1245, 1269, 1280, 1320, 1333, 1353, 1359, 1407, 1445, 1473, 1474, 1484, 1493, 1495, 1504, 1512, 1515, 1526, 1676, 2969, 2976, 3016, 3042, 3054, 3068, 3074, 3083, 3095, 3116, 3130, 3131, 3144, 3144, 3212
Zero-point energy: 5.981 eV
Entropy at 298.15 K (vibrations below 60 cm^-1 counted as 60): 440.5 J/(mol K)
Rotational constants (GHz): 1.423, 1.013, 0.783